Computed electron affinities of radicals (isolated molecules, 298.15 K, from a machine-learned potential, ±2 kJ/mol)

| radical | anion | electron affinity (kJ/mol) |
| --- | --- | --- |
| CCCC([S])CN(C)C | CCCC([S-])CN(C)C | 211.3 |